Bond dissociation enthalpies, calculated (gas phase, 298.15 K, ±0.5 kcal/mol):

**C#COC(F)(F)F**

bond: radicals formed; bond dissociation enthalpy (kcal/mol)
C-O: C#C[O] + F[C](F)F; 62.9
C-O: [C]#C + [O]C(F)(F)F; 118.2
C-F: C#CO[C](F)F + [F]; 127.9
C-H: [C]#COC(F)(F)F + [H]; 131.1

**O=S(=O)(O)OCCC(F)(F)F**

O-S: O=[S](=O)O + [O]CCC(F)(F)F; 83.8
C-O: [O]S(=O)(=O)O + [CH2]CC(F)(F)F; 89.0
C-C: [CH2]OS(=O)(=O)O + [CH2]C(F)(F)F; 93.2
O-S: O=[S](=O)OCCC(F)(F)F + [OH]; 93.4
C-H: O=S(=O)(O)O[CH]CC(F)(F)F + [H]; 99.5
C-C: [CH2]COS(=O)(=O)O + F[C](F)F; 100.0
C-H: O=S(=O)(O)OC[CH]C(F)(F)F + [H]; 104.2
O-H: [O]S(=O)(=O)OCCC(F)(F)F + [H]; 109.5
C-F: O=S(=O)(O)OCC[C](F)F + [F]; 126.9

**CC(C)COC(=O)CC(C)C**

C-C: [CH2]C(=O)OCC(C)C + C[CH]C; 84.8
C-C: C[CH]C + [CH2]OC(=O)CC(C)C; 88.3
C-C: C[CH]CC(=O)OCC(C)C + [CH3]; 88.8
C-C: [CH3] + C[CH]COC(=O)CC(C)C; 89.2
C-O: [CH2]C(C)C + CC(C)CC([O])=O; 89.9
C-C: CC(C)CO[C]=O + [CH2]C(C)C; 93.7
C-H: CC(C)[CH]C(=O)OCC(C)C + [H]; 94.8
C-H: C[C](C)COC(=O)CC(C)C + [H]; 97.1
C-H: C[C](C)CC(=O)OCC(C)C + [H]; 97.1
C-H: CC(C)[CH]OC(=O)CC(C)C + [H]; 98.6
C-O: CC(C)C[O] + CC(C)C[C]=O; 100.0
C-H: [CH2]C(C)CC(=O)OCC(C)C + [H]; 101.9
C-H: [CH2]C(C)COC(=O)CC(C)C + [H]; 101.9